**Bond dissociation enthalpies (computed, isolated molecules, 298.15 K, ±0.02 eV)**

**C1CSCCC2NC2C1**

bond  radicals formed         bond dissociation enthalpy (eV)
N-H   C1CSCCC2[N]C2C1 + [H]   4.068
C-H   [CH]1CCC2NC2CCS1 + [H]  4.072
C-H   [CH]1CC2NC2CCCS1 + [H]  4.086
C-H   [CH]1CSCCCC2NC12 + [H]  4.124
C-H   [CH]1CSCCC2NC2C1 + [H]  4.215
C-H   [CH]1CCSCCC2NC12 + [H]  4.235
C-H   C1CSCC[C]2NC2C1 + [H]   4.414
C-H   C1CSCCC2N[C]2C1 + [H]   4.415

**C1CSCSC1**

bond  radicals formed    bond dissociation enthalpy (eV)
C-H   [CH]1SCCCS1 + [H]  3.844
C-H   [CH]1CCSCS1 + [H]  4.055
C-H   [CH]1CSCSC1 + [H]  4.191

**C1Cc2[nH]nnc2CN1**

bond  radicals formed            bond dissociation enthalpy (eV)
C-H   [CH]1NCCc2[nH]nnc21 + [H]  3.647
C-H   [CH]1CNCc2nn[nH]c21 + [H]  3.821
C-H   [CH]1Cc2[nH]nnc2CN1 + [H]  4.000
N-H   C1Cc2[nH]nnc2C[N]1 + [H]   4.172
N-H   C1CC2=C(CN1)N=N[N]2 + [H]  4.404

**C1Cc2n[nH]nc21**

bond  radicals formed          bond dissociation enthalpy (eV)
C-H   [CH]1Cc2n[nH]nc21 + [H]  4.142
N-H   C1CC2=N[N]N=C12 + [H]    4.595